**Conformers of CN(C)NC(=O)NS (computed, gas phase, atoms numbered as in the SMILES, hydrogens last, ±0.004 eV)**

conformer: shape, relative energy (eV)
1: C1-N2-N4-C5 -90°; N2-N4-C5-O6 162°; N4-C5-N7-S8 -177°; C5-N7-S8-H17 80°, 0.000
2: C1-N2-N4-C5 146°; N2-N4-C5-O6 161°; N4-C5-N7-S8 -172°; C5-N7-S8-H17 -87°, 0.006
3: C1-N2-N4-C5 68°; N2-N4-C5-O6 -8°; N4-C5-N7-S8 2°; C5-N7-S8-H17 84°, 0.052
4: C1-N2-N4-C5 155°; N2-N4-C5-O6 -13°; N4-C5-N7-S8 4°; C5-N7-S8-H17 79°, 0.129